Conformers, calculated (isolated molecules, atoms numbered as in the SMILES, hydrogens last, machine-learned potential, ±0.004 eV)

CO[C@H]1CCCC[C@@H]1OC:

conformer	shape	energy above the lowest (eV)
1	C1-O2-C3-C4 71°; C7-C8-O9-C10 157°; O2 on C3 axial; O9 on C8 axial	0.000
2	C1-O2-C3-C4 137°; C7-C8-O9-C10 137°; O2 on C3 equatorial; O9 on C8 equatorial	0.005
3	C1-O2-C3-C4 -79°; C7-C8-O9-C10 78°; O2 on C3 equatorial; O9 on C8 equatorial	0.097
4	C1-O2-C3-C4 -74°; C7-C8-O9-C10 -75°; O2 on C3 equatorial; O9 on C8 equatorial	0.108
5	C1-O2-C3-C4 156°; C7-C8-O9-C10 66°	0.186

CO[C@@H]1CCCC[C@@H]1OC:

conformer	shape	energy above the lowest (eV)
1	C1-O2-C3-C4 -73°; C7-C8-O9-C10 151°; O2 on C3 equatorial; O9 on C8 axial	0.000
2	C1-O2-C3-C4 -71°; C7-C8-O9-C10 88°; O2 on C3 equatorial; O9 on C8 axial	0.043
3	C1-O2-C3-C4 -75°; C7-C8-O9-C10 -42°; O2 on C3 axial; O9 on C8 equatorial	0.084
4	C1-O2-C3-C4 -163°; C7-C8-O9-C10 68°	0.230
5	C1-O2-C3-C4 -171°; C7-C8-O9-C10 -83°; O2 on C3 equatorial; O9 on C8 axial	0.242